Reaction enthalpies from bond strengths (calculated, gas phase, 298.15 K, bond dissociation enthalpies in kJ/mol, ±3 kJ/mol)

CC(CCc1ccccc1)C(C)(C)C + N -> CN + CC(C)(C)CCCc1ccccc1; broken C-C in CC(CCc1ccccc1)C(C)(C)C 361.0, N-H in N 448.6; formed C-N in CN 352.4, C-H in CC(C)(C)CCCc1ccccc1 415.2; ΔH 809.6 - 767.6 = 42.0 kJ/mol